Conformers (computed, gas phase, atoms numbered as in the SMILES, hydrogens last, from a machine-learned potential, ±0.1 kcal/mol):

C#C[C@H]1[C@H](C(C)C)C[C@H]2CCS[C@@]21C=O:

| conformer | shape | relative energy (kcal/mol) |
| --- | --- | --- |
| 1 | C3-C4-C5-C6 174°; S12-C13-C14-O15 115° | 0.00 |
| 2 | C3-C4-C5-C6 -65°; S12-C13-C14-O15 114° | 0.05 |
| 3 | C3-C4-C5-C6 52°; S12-C13-C14-O15 34° | 2.48 |
| 4 | C3-C4-C5-C6 169°; S12-C13-C14-O15 37° | 2.66 |
| 5 | C3-C4-C5-C6 -63°; S12-C13-C14-O15 35° | 2.88 |

C#C[C@H]1[C@H](C(C)C)C[C@@H]2CCS[C@]21C=O:

| conformer | shape | relative energy (kcal/mol) |
| --- | --- | --- |
| 1 | C3-C4-C5-C6 -176°; S12-C13-C14-O15 117° | 0.00 |
| 2 | C3-C4-C5-C6 63°; S12-C13-C14-O15 -111° | 0.59 |
| 3 | C3-C4-C5-C6 66°; S12-C13-C14-O15 -109° | 1.35 |
| 4 | C3-C4-C5-C6 175°; S12-C13-C14-O15 -110° | 1.43 |
| 5 | C3-C4-C5-C6 -65°; S12-C13-C14-O15 111° | 1.83 |

C#C[C@H]1[C@@H](C(C)C)C[C@H]2CCS[C@]21C=O:

| conformer | shape | relative energy (kcal/mol) |
| --- | --- | --- |
| 1 | C3-C4-C5-C6 -57°; S12-C13-C14-O15 114° | 0.00 |
| 2 | C3-C4-C5-C6 -57°; S12-C13-C14-O15 118° | 0.27 |
| 3 | C3-C4-C5-C6 -56°; S12-C13-C14-O15 -113° | 1.11 |
| 4 | C3-C4-C5-C6 -180°; S12-C13-C14-O15 -132° | 1.75 |
| 5 | C3-C4-C5-C6 170°; S12-C13-C14-O15 -118° | 2.88 |

C#C[C@H]1[C@H](C(F)(F)F)CCN1[Si](C)(C)C:

| conformer | shape | relative energy (kcal/mol) |
| --- | --- | --- |
| 1 | C3-C4-C5-F6 -176°; C10-N11-Si12-C13 -176° | 0.00 |
| 2 | C3-C4-C5-F6 179°; C10-N11-Si12-C13 -49° | 0.85 |
| 3 | C3-C4-C5-F6 57°; C10-N11-Si12-C13 138° | 1.78 |